**Conformers of CS[C@@H](CN)CBr, computed (isolated molecules, atoms numbered as in the SMILES, hydrogens last, ±0.1 kcal/mol)**

| conformer | shape | relative energy (kcal/mol) |
| --- | --- | --- |
| 1 | C1-S2-C3-C4 155°; S2-C3-C4-N5 -70°; C3-C4-N5-H14 66°; S2-C3-C6-Br7 170° | 0.00 |
| 2 | C1-S2-C3-C4 72°; S2-C3-C4-N5 62°; C3-C4-N5-H14 173°; S2-C3-C6-Br7 172° | 0.28 |
| 3 | C1-S2-C3-C4 -61°; S2-C3-C4-N5 -62°; C3-C4-N5-H14 -179°; S2-C3-C6-Br7 168° | 0.68 |
| 4 | C1-S2-C3-C4 168°; S2-C3-C4-N5 177°; C3-C4-N5-H14 -85°; S2-C3-C6-Br7 -68° | 1.43 |
| 5 | C1-S2-C3-C4 76°; S2-C3-C4-N5 178°; C3-C4-N5-H14 158°; S2-C3-C6-Br7 -68° | 1.50 |

17
CS[C@@H](CN)CBr conformer 1, 0.00 kcal/mol
C -0.1977 -0.1293 -2.5261
S 0.9753 0.0591 -1.1727
C -0.1743 0.1006 0.2360
C 0.5756 -0.3509 1.4797
N 0.8680 -1.7750 1.4019
C -0.7235 1.5059 0.3616
Br -2.1991 1.5886 1.6424
H -0.8642 0.7270 -2.5993
H 0.3860 -0.1958 -3.4407
H -0.7751 -1.0426 -2.4040
H -0.9761 -0.6104 0.0333
H 1.4626 0.2861 1.6017
H -0.0685 -0.1804 2.3422
H 1.5117 -1.9576 0.6430
H 1.3079 -2.0921 2.2541
H -1.1395 1.8663 -0.5725
H 0.0308 2.2004 0.7192

17
CS[C@@H](CN)CBr conformer 2, 0.28 kcal/mol
C 1.5842 -1.8849 -0.3886
S 0.9431 -0.9200 0.9908
C 0.3494 0.5484 0.0831
C -0.9096 0.2516 -0.7226
N -1.9996 -0.1319 0.1630
C 0.1439 1.6248 1.1308
Br -0.2393 3.3462 0.3026
H 2.3222 -1.3125 -0.9467
H 2.0662 -2.7590 0.0422
H 0.7895 -2.2147 -1.0531
H 1.1532 0.8490 -0.5915
H -1.1967 1.1634 -1.2471
H -0.6675 -0.4974 -1.4848
H -2.8652 -0.2157 -0.3497
H -1.8017 -1.0291 0.5868
H 1.0383 1.7785 1.7239
H -0.7104 1.4032 1.7608

17
CS[C@@H](CN)CBr conformer 3, 0.68 kcal/mol
C -1.0812 0.3457 -1.8628
S 0.4732 -0.5305 -1.5937
C 0.5320 -0.6740 0.2214
C 0.5378 0.6778 0.9168
N 1.7169 1.4356 0.5302
C -0.5843 -1.5858 0.6866
Br -0.3821 -2.0876 2.5640
H -1.1620 0.4698 -2.9400
H -1.9382 -0.2259 -1.5161
H -1.0751 1.3298 -1.4003
H 1.4958 -1.1557 0.3949
H -0.4146 1.1851 0.7125
H 0.5788 0.5039 1.9921
H 1.7415 2.3263 1.0060
H 1.7074 1.6150 -0.4656
H -0.5870 -2.5182 0.1340
H -1.5589 -1.1112 0.6200

17
CS[C@@H](CN)CBr conformer 4, 1.43 kcal/mol
C -1.4611 -1.5409 1.7392
S -0.6254 -1.6801 0.1507
C 0.2243 -0.0836 0.0996
C 1.2331 -0.1422 -1.0442
N 1.9029 1.1476 -1.1967
C -0.7032 1.1129 0.0177
Br -1.6642 1.2276 -1.6727
H -1.9027 -2.5129 1.9443
H -0.7521 -1.3024 2.5298
H -2.2563 -0.7992 1.7127
H 0.7773 0.0330 1.0369
H 1.9766 -0.8979 -0.7972
H 0.7177 -0.4717 -1.9515
H 1.3477 1.7603 -1.7809
H 2.7864 1.0245 -1.6702
H -0.1335 2.0337 0.0953
H -1.4675 1.0912 0.7870